Computed isomers (isolated molecules, 298.15 K, machine-learned potential, ±0.6 kcal/mol)

**C11H20N2O2**

isomer	enthalpy above the lowest of these (kcal/mol)
O=CN[C@@H]1CC[C@H](O)CC[C@@H]2CCN[C@H]21	20.6
CCC(=O)N[C@@H]1CC[C@@H](C(C)=O)[C@H](N)C1	0.0

**C7H10F2O**

isomer	enthalpy above the lowest of these (kcal/mol)
C#CC[C@@H](CO)CC(F)F	35.8
CC#CC[C@@H](CO)C(F)F	32.3
C=CC[C@@H](CC=O)C(F)F	12.5
O=C1[C@@H](CF)CC[C@@H]1CF	0.0